## Computed enthalpies of homolysis (isolated molecules, 298.15 K, ±0.4 kcal/mol)

### CCCNC[N+](=O)[O-]

bond: radicals formed; enthalpy of homolysis (kcal/mol)
C-N: [CH2]NCCC + O=[N+][O-]; 58.6
C-H: CCCN[CH][N+](=O)[O-] + [H]; 83.2
C-C: [CH2]C + [CH2]NC[N+](=O)[O-]; 84.1
C-N: [CH2]CC + [NH]C[N+](=O)[O-]; 86.4
C-N: CCC[NH] + [CH2][N+](=O)[O-]; 87.7
C-C: [CH3] + [CH2]CNC[N+](=O)[O-]; 89.9
C-H: CC[CH]NC[N+](=O)[O-] + [H]; 94.1
C-H: C[CH]CNC[N+](=O)[O-] + [H]; 99.1
N-H: CCC[N]C[N+](=O)[O-] + [H]; 101.2
C-H: [CH2]CCNC[N+](=O)[O-] + [H]; 101.6

### CCNCBr

C-Br: [CH2]NCC + [Br]; 68.9
C-C: [CH3] + [CH2]NCBr; 84.4
C-N: [CH2]C + [NH]CBr; 87.9
C-N: CC[NH] + [CH2]Br; 88.2
C-H: C[CH]NCBr + [H]; 93.4
C-H: CCN[CH]Br + [H]; 97.6
N-H: CC[N]CBr + [H]; 99.8
C-H: [CH2]CNCBr + [H]; 101.9

### CCNCC(C)=O

C-H: CCN[CH]C(C)=O + [H]; 75.3
C-C: [CH2]NCC + C[C]=O; 76.2
C-N: CC[NH] + [CH2]C(C)=O; 77.2
C-C: [CH3] + [CH2]NCC(C)=O; 82.1
C-N: [CH2]C + CC(=O)C[NH]; 82.4
C-C: CCNC[C]=O + [CH3]; 83.9
C-H: C[CH]NCC(C)=O + [H]; 91.4
N-H: CC[N]CC(C)=O + [H]; 95.2
C-H: [CH2]C(=O)CNCC + [H]; 96.4
C-H: [CH2]CNCC(C)=O + [H]; 101.8

### CCNCC(F)(F)F

C-C: [CH3] + [CH2]NCC(F)(F)F; 83.2
C-N: [CH2]C + [NH]CC(F)(F)F; 84.0
C-N: CC[NH] + [CH2]C(F)(F)F; 84.6
C-H: CCN[CH]C(F)(F)F + [H]; 91.0
C-H: C[CH]NCC(F)(F)F + [H]; 92.3
C-C: [CH2]NCC + F[C](F)F; 92.5
N-H: CC[N]CC(F)(F)F + [H]; 95.3
C-H: [CH2]CNCC(F)(F)F + [H]; 101.7
C-F: CCNC[C](F)F + [F]; 127.1

### CCNCC1CC1

C-N: CC[NH] + [CH2]C1CC1; 80.1
C-C: [CH3] + [CH2]NCC1CC1; 82.2
C-N: [CH2]C + [NH]CC1CC1; 82.4
C-H: CCN[CH]C1CC1 + [H]; 91.1
C-C: [CH2]NCC + [CH]1CC1; 91.3
C-H: C[CH]NCC1CC1 + [H]; 92.4
N-H: CC[N]CC1CC1 + [H]; 94.3
C-H: [CH2]CNCC1CC1 + [H]; 101.6
C-H: CCNC[C]1CC1 + [H]; 107.0
C-H: CCNCC1[CH]C1 + [H]; 108.9

### CCNCCO

C-C: [CH2]NCC + [CH2]O; 81.1
C-C: [CH3] + [CH2]NCCO; 82.6
C-N: [CH2]C + [NH]CCO; 82.6
C-N: CC[NH] + [CH2]CO; 84.8
C-H: CCN[CH]CO + [H]; 91.7
C-H: C[CH]NCCO + [H]; 92.4
C-H: CCNC[CH]O + [H]; 93.9
N-H: CC[N]CCO + [H]; 94.1
C-O: [CH2]CNCC + [OH]; 96.3
C-H: [CH2]CNCCO + [H]; 101.8
O-H: CCNCC[O] + [H]; 106.3

### CCNCF

C-C: [CH3] + [CH2]NCF; 84.4
C-N: [CH2]C + [NH]CF; 85.7
C-N: CC[NH] + [CH2]F; 92.0
C-H: C[CH]NCF + [H]; 93.5
C-H: CCN[CH]F + [H]; 99.1
N-H: CC[N]CF + [H]; 99.5
C-H: [CH2]CNCF + [H]; 101.7
C-F: [CH2]NCC + [F]; 112.4

### CCNCN

C-N: CC[NH] + [CH2]N; 77.9
C-N: [CH2]NCC + [NH2]; 80.6
C-N: [CH2]C + [NH]CN; 81.5
C-C: [CH3] + [CH2]NCN; 82.3
C-H: CCN[CH]N + [H]; 91.5
C-H: C[CH]NCN + [H]; 91.7
N-H: CC[N]CN + [H]; 93.7
N-H: CCNC[NH] + [H]; 99.6
C-H: [CH2]CNCN + [H]; 102.0